Computed reaction enthalpies from bond strengths (gas phase, 298.15 K, bond dissociation enthalpies in kcal/mol, ±0.6 kcal/mol)

COC(=O)c1cccc2cc(C(C)C)[nH]c12 + hydrogen chloride (Cl) → CC(C)Cl + COC(=O)c1cccc2cc[nH]c12; broken C-C in COC(=O)c1cccc2cc(C(C)C)[nH]c12 109.4, Cl-H in hydrogen chloride (Cl) 103.0; formed C-Cl in CC(C)Cl 85.3, C-H in COC(=O)c1cccc2cc[nH]c12 119.3; ΔH 212.4 - 204.6 = 7.8 kcal/mol

COC(=O)c1cccc2cc(C3CC3)[nH]c12 + hydrogen chloride (Cl) → chloromethane (CCl) + O=C(O)c1cccc2cc(C3CC3)[nH]c12; broken C-O in COC(=O)c1cccc2cc(C3CC3)[nH]c12 88.9, Cl-H in hydrogen chloride (Cl) 103.0; formed C-Cl in chloromethane (CCl) 83.6, O-H in O=C(O)c1cccc2cc(C3CC3)[nH]c12 111.0; ΔH 191.9 - 194.6 = -2.7 kcal/mol